# Reaction energies, computed (isolated molecules, 298.15 K, from a machine-learned potential, ±3 kJ/mol)

reaction,reaction enthalpy (kJ/mol)
COC(Cl)CC(=N)OCC1CC1 + Cl → COCCC(=N)OCC1CC1 + ClCl,143.6
COCCC(=N)OCC(C)C → COCCC(=N)OCC1CC1 + [H][H],155.6
CCC(=N)OCC1CC1 + COC → COCCC(=N)OCC1CC1 + C,-24.6
CCCCOC(=N)CCOC → COCCC(=N)OCC1CC1 + [H][H],151.8
NC(=O)C(N)C(=O)NC(Cl)Cl + Cl → NC(=O)C(N)C(=O)NCCl + ClCl,107.0
CC(N)C(=O)NCCl + NC=O → NC(=O)C(N)C(=O)NCCl + C,-49.9
CC(N)C(N)=O + O=CNCCl → NC(=O)C(N)C(=O)NCCl + C,-58.5
NC(=O)C(N)C(=O)NCO + Cl → NC(=O)C(N)C(=O)NCCl + O,-4.6
C=Cc1ccc([N+](=O)[O-])c(NC(=O)CC(C)(C)C)c1 + O → C=Cc1cccc(NC(=O)CC(C)(C)C)c1 + O[N+](=O)[O-],130.3
C=Cc1cc(NC(=O)CC(C)(C)C)ccc1Cl + Cl → C=Cc1cccc(NC(=O)CC(C)(C)C)c1 + ClCl,119.3
CC(C)(C)CC(=O)Nc1cccc(CCO)c1 → C=Cc1cccc(NC(=O)CC(C)(C)C)c1 + O,30.4
C=Cc1cccc(NC(=O)CC(C)C)c1 + CC → C=Cc1cccc(NC(=O)CC(C)(C)C)c1 + C,-18.5
CC(=O)OC(C)Br + CCOc1ccccc1 → CC(=O)OC(Br)CCOc1ccccc1 + C,-10.6
CC(=O)OC(Br)CCOc1cccc([N+](=O)[O-])c1 + O → CC(=O)OC(Br)CCOc1ccccc1 + O[N+](=O)[O-],126.1
CC(=O)OC(N)CCOc1ccccc1 + Br → CC(=O)OC(Br)CCOc1ccccc1 + N,7.0
CC(=O)OC=CCOc1ccccc1 + Br → CC(=O)OC(Br)CCOc1ccccc1,-77.9